Geometry and vibrations, computed (isolated molecules, Å, at the energy minimum):

NC(=O)c1cccc(S(=O)(=O)c2nc(C(F)F)cs2)c1, C11H8F2N2O3S2:

28
C11H8F2N2O3S2
C -1.2291 -0.6626 -0.6377
C 0.5997 -0.2117 2.1188
H 0.5490 -3.6505 -2.3437
N -2.0321 1.4987 -2.3535
H 0.6816 3.7480 2.1267
C 0.0583 -2.7197 -0.4754
O -2.1223 0.0189 -4.0635
C -0.5585 -1.8379 -2.6302
H 0.5370 -3.4624 0.1460
H -1.7516 0.1359 -0.1304
H -2.3499 2.2218 -2.9738
C 0.0608 -2.8151 -1.8639
H -0.5671 -1.8938 -3.7091
H 3.4850 1.4631 3.0058
C -1.1909 -0.7510 -2.0234
O -1.8684 -0.9768 2.2766
C -0.5970 -1.6477 0.1162
S 2.1071 -0.5627 2.8601
N 0.4172 1.0214 1.7474
F 1.4924 3.3610 0.3587
C -1.8169 0.2777 -2.9157
F 2.6731 3.7821 2.1510
C 2.5396 1.0752 2.6685
O -0.0331 -2.6658 2.4449
H -1.5346 1.7769 -1.5282
C 1.5252 1.7567 2.0571
S -0.6037 -1.4891 1.8636
C 1.5294 3.2093 1.7072

Frequencies (harmonic, cm-1): 10, 25, 30, 46, 60, 100, 109, 124, 149, 181, 205, 232, 245, 276, 306, 308, 362, 374, 383, 407, 423, 457, 493, 518, 524, 562, 568, 593, 613, 628, 650, 692, 701, 713, 762, 773, 816, 834, 843, 889, 928, 969, 982, 1013, 1018, 1086, 1092, 1109, 1110, 1126, 1135, 1160, 1182, 1190, 1205, 1314, 1319, 1346, 1389, 1391, 1400, 1416, 1448, 1475, 1515, 1562, 1624, 1631, 1649, 1763, 3110, 3199, 3208, 3212, 3219, 3266, 3596, 3727
Zero-point energy: 117.3 kcal/mol
Entropy at 298.15 K (vibrations below 60 cm^-1 counted as 60): 579.7 J/(mol K)
Rotational constants (GHz): 0.361, 0.216, 0.156

NC(=O)c1cccc(SCNO)n1, C7H9N3O2S:

22
C7H9N3O2S
H -2.2242 -2.7345 -0.3723
N 1.1937 2.3187 0.8715
C -0.5953 0.5941 -1.2398
H 2.4624 2.2838 2.2901
O -0.6667 -3.1437 1.5354
C 1.5924 2.0224 -0.5034
N 0.8129 -1.4623 1.9045
C -0.1955 -2.0595 1.2384
C -2.2733 -1.0316 -1.7277
C -1.6701 0.1760 -2.0315
H 2.3173 2.7561 -0.8489
H 1.1693 -0.5629 1.6293
C -1.7974 -1.7859 -0.6578
H 1.1998 -1.9411 2.6959
C -0.7308 -1.2812 0.0657
H -3.1044 -1.3856 -2.3208
N -0.1402 -0.1116 -0.2125
H 2.0112 1.0192 -0.5816
H -2.0052 0.7837 -2.8596
S 0.1827 2.1376 -1.6086
O 2.1306 1.5998 1.7050
H 0.3306 1.8088 1.0286

Frequencies (harmonic, cm-1): 47, 62, 71, 132, 142, 162, 193, 242, 278, 322, 350, 378, 383, 407, 436, 444, 519, 535, 621, 657, 687, 735, 770, 777, 838, 844, 870, 934, 944, 1009, 1015, 1040, 1080, 1096, 1132, 1168, 1178, 1192, 1244, 1290, 1312, 1360, 1399, 1441, 1475, 1482, 1523, 1605, 1613, 1631, 1759, 3059, 3125, 3194, 3208, 3232, 3492, 3580, 3728, 3840
Zero-point energy: 104.8 kcal/mol
Entropy at 298.15 K (vibrations below 60 cm^-1 counted as 60): 468.3 J/(mol K)
Rotational constants (GHz): 0.905, 0.613, 0.374

NC(=O)c1cccc([N+](=O)[O-])c1C(N)=O, C8H7N3O4:

22
C8H7N3O4
C -1.6389 -1.6483 0.8146
H 2.6485 2.6299 0.7692
C -0.7308 -1.7597 1.8576
C -1.3644 -0.7677 -0.2181
H -0.9171 -2.4556 2.6618
H 1.0929 -0.3215 -2.4152
H -2.5432 -2.2347 0.7767
C 0.6563 -0.0578 0.8393
O -0.4247 2.1743 -1.2588
N 1.8124 2.0790 0.6982
O -3.4505 -1.1428 -1.1203
N -2.3263 -0.7182 -1.3283
C 0.0341 1.0489 -1.3345
O -1.9327 -0.2668 -2.3943
C 1.9115 0.7652 0.9928
C -0.2278 0.0403 -0.2413
H 1.1388 -1.0511 2.6568
H 1.0343 1.2697 -3.0692
C 0.4116 -0.9747 1.8618
O 2.9272 0.2493 1.4230
N 0.9108 0.6561 -2.2822
H 0.9781 2.4862 0.3105

Frequencies (harmonic, cm-1): 42, 58, 73, 108, 147, 172, 180, 190, 283, 289, 342, 370, 395, 411, 414, 432, 512, 537, 572, 578, 618, 630, 661, 727, 757, 769, 777, 785, 810, 848, 920, 962, 1014, 1084, 1118, 1125, 1146, 1175, 1186, 1231, 1322, 1384, 1388, 1402, 1483, 1501, 1596, 1610, 1634, 1646, 1663, 1748, 1754, 3205, 3218, 3234, 3563, 3588, 3710, 3722
Zero-point energy: 98.4 kcal/mol
Entropy at 298.15 K (vibrations below 60 cm^-1 counted as 60): 478.5 J/(mol K)
Rotational constants (GHz): 0.949, 0.550, 0.384

NC(=O)c1cccc2c1[C@H](O)CN2[C@H](N)O, C10H13N3O3:

29
C10H13N3O3
C -0.4264 -0.3794 -0.3409
O -0.4152 4.2582 0.8265
N -0.8828 -3.2321 -1.1749
O -1.2553 -2.8363 1.0802
C -2.2204 0.9997 -1.1031
H -1.2055 -4.1868 -1.0964
C 0.2083 0.7517 0.1864
H 2.4082 0.2870 -0.9469
C 1.2976 -1.1817 0.9524
H 1.7548 0.7986 1.7331
H -2.0503 3.1035 -0.6557
H 0.8395 -1.3774 1.9275
C 1.5190 0.3166 0.7892
O 2.6228 0.6255 -0.0723
C 0.2669 3.2870 0.5512
N 0.3583 -1.5344 -0.1228
H 2.2270 -1.7401 0.8644
H 0.4983 -3.4881 0.4381
C -1.5974 2.1260 -0.5822
C -1.6447 -0.2663 -1.0055
C -0.3575 2.0164 0.0504
H 2.1860 2.5656 0.2514
H 2.0426 4.1625 0.9158
C -0.2811 -2.8172 0.0690
N 1.6196 3.2843 0.6746
H -2.1210 -1.1318 -1.4383
H -0.2056 -3.1770 -1.9234
H -3.1732 1.1036 -1.6031
H -2.0125 -2.3376 0.7552

Frequencies (harmonic, cm-1): 54, 72, 92, 120, 162, 170, 174, 210, 244, 286, 302, 333, 360, 370, 398, 429, 447, 476, 493, 528, 540, 576, 583, 597, 659, 679, 691, 744, 763, 783, 833, 849, 878, 896, 904, 941, 1002, 1006, 1044, 1058, 1077, 1084, 1124, 1131, 1172, 1177, 1189, 1212, 1228, 1258, 1275, 1298, 1309, 1313, 1352, 1372, 1390, 1433, 1440, 1464, 1479, 1509, 1517, 1636, 1640, 1642, 1651, 1749, 3018, 3043, 3115, 3131, 3189, 3216, 3227, 3517, 3532, 3612, 3694, 3793, 3804
Zero-point energy: 148.3 kcal/mol
Entropy at 298.15 K (vibrations below 60 cm^-1 counted as 60): 492.0 J/(mol K)
Rotational constants (GHz): 0.981, 0.386, 0.308

NC(=O)c1cccc2c1[C@H](O)CN2[C@@H](N)O, C10H13N3O3:

29
C10H13N3O3
C -0.6394 0.3576 1.3285
H -1.7210 2.7664 -1.0967
N -1.7150 -2.3779 1.8172
H -0.6813 0.1139 2.3868
H 0.6893 1.7804 -2.2103
H 1.2425 -3.6737 -0.3632
N 0.8268 1.5586 -0.1797
C 0.2268 -0.5895 0.5298
H 2.6164 -2.3359 -1.9371
C 1.0132 0.1578 -0.3441
O 0.3807 3.5848 -1.2376
H -1.4883 1.8357 -2.4081
H 0.8004 1.8630 1.8867
C -0.5323 -2.8839 1.3886
H 1.2707 3.7253 -0.9021
H -2.3090 -3.0085 2.3248
O -1.9873 0.3441 0.8667
C 1.9436 -1.8384 -1.2529
H -2.1084 -1.5405 1.4123
C 0.0790 1.6926 1.0883
C 0.2002 2.1944 -1.3272
H 2.4892 0.1419 -1.9137
N -1.2293 1.9486 -1.4381
C 1.8737 -0.4485 -1.2488
O -0.1457 -4.0024 1.6814
H -0.6087 2.5340 1.0566
C 0.2913 -1.9828 0.5140
C 1.1735 -2.5960 -0.3761
H -1.9516 0.6786 -0.0460

Frequencies (harmonic, cm-1): 58, 77, 86, 127, 158, 165, 192, 216, 245, 271, 311, 338, 364, 401, 418, 436, 469, 502, 523, 542, 571, 589, 644, 651, 690, 696, 740, 747, 770, 790, 831, 837, 894, 904, 912, 933, 987, 999, 1028, 1048, 1077, 1081, 1095, 1132, 1139, 1172, 1183, 1212, 1242, 1280, 1290, 1294, 1327, 1333, 1348, 1359, 1392, 1395, 1462, 1477, 1488, 1502, 1514, 1636, 1647, 1654, 1657, 1748, 3062, 3067, 3118, 3137, 3184, 3199, 3215, 3503, 3505, 3593, 3597, 3688, 3820
Zero-point energy: 148.6 kcal/mol
Entropy at 298.15 K (vibrations below 60 cm^-1 counted as 60): 487.1 J/(mol K)
Rotational constants (GHz): 0.998, 0.401, 0.318

NC(=O)c1ccccc1C(=O)Nc1[nH]cnc1CNO, C12H13N5O3:

33
C12H13N5O3
N -0.8867 -0.0091 -0.7918
C 1.0015 1.4581 -1.1622
H -1.0041 0.5127 0.0630
N -0.8953 -1.9350 2.2838
H -0.4378 -0.4752 3.3771
H 1.1308 2.2598 -3.1355
H -2.2561 -0.4909 1.7326
C -2.1653 -1.5716 1.6217
C 0.9816 0.5901 1.2134
C 0.1273 0.3400 -1.6345
N -2.6032 -3.1406 -0.3135
O -0.8790 -1.3161 3.5784
H 2.5768 4.1644 -2.4604
H 2.0336 -0.8903 0.3006
C 1.4389 2.3851 -2.1073
C -2.3059 -3.1379 -1.5906
C -1.5299 -1.2443 -0.8310
C 2.2124 2.6562 0.5520
H -0.9319 -2.9237 2.5085
H -1.2252 -1.7584 -2.8391
H 3.2616 4.4072 -0.0938
C 1.4077 1.5845 0.1730
O 0.3124 -0.2208 -2.7054
H 0.9107 -1.3800 1.5498
C 2.6319 3.5820 -0.3935
N 1.4732 -0.6550 1.1001
C -2.1177 -1.9509 0.1854
H -2.5296 -3.9224 -2.2913
C 2.2481 3.4447 -1.7247
H -3.0252 -2.0301 2.1114
N -1.6583 -1.9972 -1.9619
O 0.1918 0.9140 2.0994
H 2.5111 2.7509 1.5865

Frequencies (harmonic, cm-1): 42, 50, 63, 96, 110, 113, 132, 156, 168, 174, 233, 238, 249, 287, 320, 348, 370, 386, 400, 411, 452, 513, 530, 571, 607, 625, 627, 640, 666, 685, 695, 709, 735, 744, 771, 782, 798, 814, 819, 835, 902, 906, 917, 957, 964, 982, 1012, 1040, 1052, 1071, 1094, 1106, 1145, 1148, 1177, 1183, 1187, 1244, 1271, 1277, 1310, 1322, 1332, 1380, 1391, 1420, 1429, 1482, 1491, 1504, 1515, 1525, 1542, 1555, 1613, 1632, 1652, 1676, 1714, 1718, 3050, 3101, 3189, 3198, 3206, 3214, 3269, 3346, 3496, 3584, 3628, 3648, 3668
Zero-point energy: 162.1 kcal/mol
Entropy at 298.15 K (vibrations below 60 cm^-1 counted as 60): 553.8 J/(mol K)
Rotational constants (GHz): 0.571, 0.272, 0.195